Bond dissociation enthalpies, calculated (gas phase, 298.15 K, some bonds left out, from a machine-learned potential, ±0.02 eV)

C#Cc1cccc(C(=O)NCOC)c1

bond: radicals formed, bond dissociation enthalpy (eV)
C-C: [C]#C + COCNC(=O)c1c[c]ccc1, 6.057
C-C: C#Cc1c[c]ccc1 + COCN[C]=O, 4.375
C-N: C#Cc1cccc([C]=O)c1 + COC[NH], 4.208
C-N: C#Cc1cccc(C([NH])=O)c1 + [CH2]OC, 4.115
C-O: C#Cc1cccc(C(=O)N[CH2])c1 + methoxy radical (C[O]), 3.564
C-O: C#Cc1cccc(C(=O)NC[O])c1 + methyl radical ([CH3]), 3.667
C-H: [C]#Cc1cccc(C(=O)NCOC)c1 + hydrogen atom ([H]), 5.691
C-H: C#Cc1[c]ccc(C(=O)NCOC)c1 + hydrogen atom ([H]), 4.954
C-H: C#Cc1c[c]cc(C(=O)NCOC)c1 + hydrogen atom ([H]), 4.904
C-H: C#Cc1cc[c]c(C(=O)NCOC)c1 + hydrogen atom ([H]), 4.824
N-H: C#Cc1cccc(C(=O)[N]COC)c1 + hydrogen atom ([H]), 4.662
C-H: C#Cc1cccc(C(=O)N[CH]OC)c1 + hydrogen atom ([H]), 4.082
C-H: C#Cc1cccc(C(=O)NCO[CH2])c1 + hydrogen atom ([H]), 4.206
C-H: C#Cc1[c]c(C(=O)NCOC)ccc1 + hydrogen atom ([H]), 4.851

O=C(C=C(O)CO)Cc1ccccc1

C-C: O=[C]Cc1ccccc1 + [CH]=C(O)CO, 4.741
C-O: O=C(C=[C]CO)Cc1ccccc1 + hydroxyl radical ([OH]), 5.117
C-O: [CH2]C(O)=CC(=O)Cc1ccccc1 + hydroxyl radical ([OH]), 3.541
C-C: O=[C]C=C(O)CO + benzyl radical ([CH2]c1ccccc1), 3.310
C-C: [CH2]C(=O)C=C(O)CO + phenyl radical ([c]1ccccc1), 4.194
C-H: O=C([C]=C(O)CO)Cc1ccccc1 + hydrogen atom ([H]), 5.047
O-H: [O]C(=CC(=O)Cc1ccccc1)CO + hydrogen atom ([H]), 3.999
C-H: O=C(C=C(O)[CH]O)Cc1ccccc1 + hydrogen atom ([H]), 3.395
O-H: [O]CC(O)=CC(=O)Cc1ccccc1 + hydrogen atom ([H]), 4.582
C-H: O=C([CH]c1ccccc1)C=C(O)CO + hydrogen atom ([H]), 3.604
C-H: O=C(C=C(O)CO)Cc1[c]cccc1 + hydrogen atom ([H]), 4.898
C-H: O=C(C=C(O)CO)Cc1c[c]ccc1 + hydrogen atom ([H]), 4.887
C-H: O=C(C=C(O)CO)Cc1cc[c]cc1 + hydrogen atom ([H]), 4.900

Cc1ccc2ccccc2n1

C-C: methyl radical ([CH3]) + [c]1ccc2ccccc2n1, 4.296
C-H: [CH2]c1ccc2ccccc2n1 + hydrogen atom ([H]), 3.934
C-H: Cc1[c]cc2ccccc2n1 + hydrogen atom ([H]), 4.885
C-H: Cc1c[c]c2ccccc2n1 + hydrogen atom ([H]), 4.866
C-H: Cc1ccc2[c]cccc2n1 + hydrogen atom ([H]), 4.888
C-H: Cc1ccc2c[c]ccc2n1 + hydrogen atom ([H]), 4.900
C-H: Cc1ccc2cc[c]cc2n1 + hydrogen atom ([H]), 4.885
C-H: Cc1ccc2ccc[c]c2n1 + hydrogen atom ([H]), 4.979

C=CCSCC#N

C-C: vinyl radical ([CH]=C) + [CH2]SCC#N, 4.187
C-S: allyl radical ([CH2]C=C) + N#CC[S], 2.759
C-S: C=CC[S] + [CH2]C#N, 2.916
C-C: [CH2]SCC=C + [C]#N, 4.874
C-H: [CH]=CCSCC#N + hydrogen atom ([H]), 4.853
C-H: C=[C]CSCC#N + hydrogen atom ([H]), 4.749
C-H: C=C[CH]SCC#N + hydrogen atom ([H]), 3.680
C-H: C=CCS[CH]C#N + hydrogen atom ([H]), 3.726

CCC=C(NC(C)=O)C1CC1

C-C: methyl radical ([CH3]) + [CH2]C=C(NC(C)=O)C1CC1, 3.148
C-C: ethyl radical ([CH2]C) + [CH]=C(NC(C)=O)C1CC1, 4.357
C-N: CCC=[C]C1CC1 + CC([NH])=O, 4.530
C-N: CCC=C([NH])C1CC1 + acetyl radical (C[C]=O), 3.373
C-C: CCC=C(N[C]=O)C1CC1 + methyl radical ([CH3]), 3.798
C-C: CCC=[C]NC(C)=O + [CH]1CC1, 4.666
C-H: [CH2]CC=C(NC(C)=O)C1CC1 + hydrogen atom ([H]), 4.399
C-H: C[CH]C=C(NC(C)=O)C1CC1 + hydrogen atom ([H]), 3.569
C-H: CC[C]=C(NC(C)=O)C1CC1 + hydrogen atom ([H]), 4.770
N-H: CCC=C([N]C(C)=O)C1CC1 + hydrogen atom ([H]), 3.966
C-H: [CH2]C(=O)NC(=CCC)C1CC1 + hydrogen atom ([H]), 4.253
C-H: CCC=C(NC(C)=O)[C]1CC1 + hydrogen atom ([H]), 4.197
C-H: CCC=C(NC(C)=O)C1[CH]C1 + hydrogen atom ([H]), 4.743

OOC=CCCc1ccccc1

O-O: hydroxyl radical ([OH]) + [O]C=CCCc1ccccc1, 0.891
C-O: [O]O + [CH]=CCCc1ccccc1, 3.667
C-C: [CH]=COO + [CH2]Cc1ccccc1, 4.583
C-C: [CH2]C=COO + benzyl radical ([CH2]c1ccccc1), 2.797
C-C: [CH2]CC=COO + phenyl radical ([c]1ccccc1), 4.578
O-H: [O]OC=CCCc1ccccc1 + hydrogen atom ([H]), 3.829
C-H: OOC=[C]CCc1ccccc1 + hydrogen atom ([H]), 4.783
C-H: OOC=C[CH]Cc1ccccc1 + hydrogen atom ([H]), 3.843
C-H: OOC=CC[CH]c1ccccc1 + hydrogen atom ([H]), 3.914
C-H: OOC=CCCc1[c]cccc1 + hydrogen atom ([H]), 4.891
C-H: OOC=CCCc1c[c]ccc1 + hydrogen atom ([H]), 4.889
C-H: OOC=CCCc1cc[c]cc1 + hydrogen atom ([H]), 4.905

COc1ccc2cc(C(C)=O)oc2c1

C-O: methyl radical ([CH3]) + CC(=O)c1cc2ccc([O])cc2o1, 2.705
C-O: methoxy radical (C[O]) + CC(=O)c1cc2cc[c]cc2o1, 4.436
C-C: COc1ccc2c[c]oc2c1 + acetyl radical (C[C]=O), 4.622
C-C: COc1ccc2cc([C]=O)oc2c1 + methyl radical ([CH3]), 3.758
C-H: [CH2]Oc1ccc2cc(C(C)=O)oc2c1 + hydrogen atom ([H]), 4.247
C-H: COc1[c]cc2cc(C(C)=O)oc2c1 + hydrogen atom ([H]), 4.935
C-H: COc1c[c]c2cc(C(C)=O)oc2c1 + hydrogen atom ([H]), 4.933
C-H: COc1ccc2[c]c(C(C)=O)oc2c1 + hydrogen atom ([H]), 5.239
C-H: [CH2]C(=O)c1cc2ccc(OC)cc2o1 + hydrogen atom ([H]), 4.164
C-H: COc1[c]c2oc(C(C)=O)cc2cc1 + hydrogen atom ([H]), 5.006

CC(C)C1CCN([N+](=O)[O-])CC1

C-C: methyl radical ([CH3]) + C[CH]C1CCN([N+](=O)[O-])CC1, 3.780
C-C: isopropyl radical (C[CH]C) + O=[N+]([O-])N1CC[CH]CC1, 3.718
C-H: [CH2]C(C)C1CCN([N+](=O)[O-])CC1 + hydrogen atom ([H]), 4.395
C-H: C[C](C)C1CCN([N+](=O)[O-])CC1 + hydrogen atom ([H]), 4.187
C-H: CC(C)[C]1CCN([N+](=O)[O-])CC1 + hydrogen atom ([H]), 4.242
C-H: CC(C)C1[CH]CN([N+](=O)[O-])CC1 + hydrogen atom ([H]), 4.345
C-H: CC(C)C1C[CH]N([N+](=O)[O-])CC1 + hydrogen atom ([H]), 4.037
N-N: CC(C)C1CC[N]CC1 + O=[N+][O-], 2.113